## Binding of pairs of molecules, computed (isolated molecules, best geometry found, against the relaxed molecules far apart, machine-learned potential, ±0.4 kJ/mol)

pair: binding energy (kJ/mol), closest contact
C#N (hydrogen cyanide) with Nc1ccccc1 (aniline): 23.6, H···C 2.59 Å
ClC(Cl)Cl (chloroform) with CS(C)=O (dimethyl sulfoxide): 33.4, H···O 2.00 Å

17
C#N and Nc1ccccc1, binding energy 23.6 kJ/mol
C -1.4716 0.1591 -2.0336
N -1.7118 -0.5937 -2.8744
H -1.2426 0.8500 -1.2489
N 0.9032 -2.2200 -0.0204
C 0.5580 -0.9035 0.2678
C 1.3293 0.1563 -0.2178
C 0.9994 1.4681 0.0950
C -0.1028 1.7516 0.8976
C -0.8623 0.6960 1.3960
C -0.5379 -0.6182 1.0873
H 0.1362 -2.8698 0.0258
H 1.4264 -2.3343 -0.8722
H 2.1831 -0.0531 -0.8488
H 1.6051 2.2737 -0.2959
H -0.3561 2.7727 1.1412
H -1.7171 0.8959 2.0271
H -1.1384 -1.4309 1.4743

15
ClC(Cl)Cl and CS(C)=O, binding energy 33.4 kJ/mol
Cl 0.1160 -3.8925 1.3944
C 0.6243 -2.3491 0.7290
Cl 2.0003 -2.5525 -0.3534
Cl 1.0344 -1.2188 2.0291
H -0.1885 -1.9078 0.1606
C 0.7630 1.1027 -1.1500
S -1.0142 0.8653 -1.1249
C -1.3016 1.6673 0.4527
O -1.2454 -0.5887 -0.9028
H 1.1393 0.5879 -2.0300
H 0.9816 2.1674 -1.2173
H 1.1936 0.6696 -0.2487
H -0.7166 1.1546 1.2146
H -2.3631 1.5774 0.6670
H -1.0232 2.7173 0.3798